# Heats of reaction, calculated (gas phase, 298.15 K, ±0.7 kcal/mol)

| reaction | reaction enthalpy (kcal/mol) | ΔG (kcal/mol) |
| --- | --- | --- |
| ethane, CC + CC(=O)OCC(C)(C)NC=O → CC(=O)NC(C)(C)COC(C)=O + methane, C | -8.8 | -8.6 |
| CC(=O)NC(C)C + ethyl acetate, CCOC(C)=O → CC(=O)NC(C)(C)COC(C)=O + methane, C | -5.7 | -1.7 |
| CC(=O)NC(C)(C)C(S)Cl + hydrogen chloride, Cl → CC(=O)NC(C)(C)CS + chlorine, ClCl | 26.9 | 25.9 |
| CC(=O)NC(C)(C)C + methanethiol, CS → CC(=O)NC(C)(C)CS + methane, C | -4.8 | -2.5 |
| ethane, CC + CC(C)(C[N+](=O)[O-])NC=O → CC(=O)NC(C)(C)C[N+](=O)[O-] + methane, C | -9.4 | -9.1 |
| ethane, CC + CC(=O)NC(C)C[N+](=O)[O-] → CC(=O)NC(C)(C)C[N+](=O)[O-] + methane, C | -4.8 | -3.1 |